**Computed reaction enthalpies from bond strengths (gas phase, 298.15 K, bond dissociation enthalpies in kcal/mol, machine-learned potential, ±0.5 kcal/mol)**

O=S(=O)(O)CC(F)(F)F + C → CF + O=S(=O)(O)CC(F)F
Broken: F-C in O=S(=O)(O)CC(F)(F)F 124.8, C-H in C 104.7
Formed: F-C in CF 110.3, C-H in O=S(=O)(O)CC(F)F 102.5
ΔH = 229.5 - 212.8 = 16.7 kcal/mol